**Bonds broken and formed, computed (isolated molecules, 298.15 K, bond dissociation enthalpies in kJ/mol, ±2 kJ/mol)**

C[SiH2]c1ccc(C)cc1 + [H][H] -> Cc1ccccc1 + C[SiH3]: ΔH -5 kJ/mol
  broken: C-Si in C[SiH2]c1ccc(C)cc1 420, H-H in [H][H] 435
  formed: C-H in Cc1ccccc1 472, Si-H in C[SiH3] 388

C[SiH2]c1ccc(Cl)cc1 + S -> C[SiH2]S + Clc1ccccc1: ΔH -55 kJ/mol
  broken: Si-C in C[SiH2]c1ccc(Cl)cc1 421, S-H in S 380
  formed: Si-S in C[SiH2]S 381, C-H in Clc1ccccc1 475

C[SiH2]c1ccccc1 + ClCl -> Clc1ccccc1 + C[SiH2]Cl: ΔH -219 kJ/mol
  broken: C-Si in C[SiH2]c1ccccc1 417, Cl-Cl in ClCl 242
  formed: C-Cl in Clc1ccccc1 405, Si-Cl in C[SiH2]Cl 473